# Proton affinities, calculated (gas phase, 298.15 K, ±2 kJ/mol)

## N#CCNC(=O)OCO

| ion formed | atom | proton affinity (kJ/mol) |
| --- | --- | --- |
| N#CCNC(=[OH+])OCO | O | 828.6 |
| [NH+]#CCNC(=O)OCO | N | 786.8 |

## N#CCNC(=O)OCS

| ion formed | atom | proton affinity (kJ/mol) |
| --- | --- | --- |
| N#CCNC(=[OH+])OCS | O | 822.5 |
| [NH+]#CCNC(=O)OCS | N | 790.1 |
| N#CCNC(=O)OC[SH2+] | S | 778.9 |
| N#CCNC(=O)[OH+]CS | O | 723.3 |

## N#CCNC(=O)OC[N+](=O)[O-]

| ion formed | atom | proton affinity (kJ/mol) |
| --- | --- | --- |
| N#CCNC(=[OH+])OC[N+](=O)[O-] | O | 791.6 |
| [NH+]#CCNC(=O)OC[N+](=O)[O-] | N | 783.0 |

## N#CCNC(=O)OCc1ccccc1

| ion formed | atom | proton affinity (kJ/mol) |
| --- | --- | --- |
| N#CCNC(=[OH+])OCc1ccccc1 | O | 855.6 |
| N#CCNC(=O)[OH+]Cc1ccccc1 | O | 754.5 |

## N#CCOC(=O)NCC(N)=O

| ion formed | atom | proton affinity (kJ/mol) |
| --- | --- | --- |
| N#CCOC(=O)NCC(N)=[OH+] | O | 887.9 |

## N#CCOC(=O)NCCN

| ion formed | atom | proton affinity (kJ/mol) |
| --- | --- | --- |
| N#CCOC(=O)NCC[NH3+] | N | 945.1 |
| [NH+]#CCOC(=O)NCCN | N | 784.8 |

## N#CCOC(=O)NCCO

| ion formed | atom | proton affinity (kJ/mol) |
| --- | --- | --- |
| N#CCOC(=[OH+])NCCO | O | 873.2 |

## N#CCOC(=O)NCCl

| ion formed | atom | proton affinity (kJ/mol) |
| --- | --- | --- |
| N#CCOC(=[OH+])NCCl | O | 791.2 |
| N#CC[OH+]C(=O)NCCl | O | 694.9 |

## N#CCOC(=O)NC[N+](=O)[O-]

| ion formed | atom | proton affinity (kJ/mol) |
| --- | --- | --- |
| N#CCOC(=[OH+])NC[N+](=O)[O-] | O | 790.7 |
| [NH+]#CCOC(=O)NC[N+](=O)[O-] | N | 778.8 |

## NC(=O)CNC(=O)OCBr

| ion formed | atom | proton affinity (kJ/mol) |
| --- | --- | --- |
| NC(=[OH+])CNC(=O)OCBr | O | 896.2 |

## NC(=O)CNC(=O)OCC(N)=O

| ion formed | atom | proton affinity (kJ/mol) |
| --- | --- | --- |
| NC(=O)CNC(=O)OCC(N)=[OH+] | O | 935.4 |
| NC(=O)COC(=O)NCC(N)=[OH+] | O | 927.0 |
| NC(=O)CNC(=[OH+])OCC(N)=O | O | 918.2 |

## NC(=O)CNC(=O)OCC1CC1

| ion formed | atom | proton affinity (kJ/mol) |
| --- | --- | --- |
| NC(=O)CNC(=[OH+])OCC1CC1 | O | 922.7 |
| NC(=[OH+])CNC(=O)OCC1CC1 | O | 921.9 |